Conformers, computed (gas phase, atoms numbered as in the SMILES, hydrogens last, machine-learned potential, ±0.4 kJ/mol):

**COc1cc(O/C=N/C2CC2)c(C(N)=O)c(C(F)(F)F)c1OC**

conformer	shape	energy above the lowest (kJ/mol)
1	C1-O2-C3-C4 -2°; C4-C5-O6-C7 -90°; C5-O6-C7-N8 -7°; C7-N8-C9-C10 -145°; C5-C12-C13-N14 -78°	0.00
2	C1-O2-C3-C4 -2°; C4-C5-O6-C7 89°; C5-O6-C7-N8 6°; C7-N8-C9-C10 -147°; C5-C12-C13-N14 82°	0.03
3	C1-O2-C3-C4 0°; C4-C5-O6-C7 84°; C5-O6-C7-N8 -8°; C7-N8-C9-C10 149°; C5-C12-C13-N14 -100°	4.43
4	C1-O2-C3-C4 -111°; C4-C5-O6-C7 -90°; C5-O6-C7-N8 -8°; C7-N8-C9-C10 -144°; C5-C12-C13-N14 -79°	5.38
5	C1-O2-C3-C4 -129°; C4-C5-O6-C7 89°; C5-O6-C7-N8 8°; C7-N8-C9-C10 -147°; C5-C12-C13-N14 81°	7.31

**COc1cc(O/C=N\C2CC2)c(C(N)=O)c(C(F)(F)F)c1OC**

conformer	shape	energy above the lowest (kJ/mol)
1	C1-O2-C3-C4 -1°; C4-C5-O6-C7 -50°; C5-O6-C7-N8 166°; C7-N8-C9-C10 -147°; C5-C12-C13-N14 92°	0.00
2	C1-O2-C3-C4 -1°; C4-C5-O6-C7 40°; C5-O6-C7-N8 49°; C7-N8-C9-C10 165°; C5-C12-C13-N14 -94°	5.54
3	C1-O2-C3-C4 -111°; C4-C5-O6-C7 101°; C5-O6-C7-N8 -172°; C7-N8-C9-C10 148°; C5-C12-C13-N14 -87°	7.27
4	C1-O2-C3-C4 -112°; C4-C5-O6-C7 -45°; C5-O6-C7-N8 169°; C7-N8-C9-C10 -149°; C5-C12-C13-N14 -87°	7.30
5	C1-O2-C3-C4 -3°; C4-C5-O6-C7 87°; C5-O6-C7-N8 -178°; C7-N8-C9-C10 35°; C5-C12-C13-N14 -90°	13.34

**C#Cc1cc(OCC(F)F)cc2nc3ccncc3nc12**

conformer	shape	energy above the lowest (kJ/mol)
1	C4-C5-O6-C7 -180°; C5-O6-C7-C8 -179°; O6-C7-C8-F9 -173°	0.00
2	C4-C5-O6-C7 -179°; C5-O6-C7-C8 -82°; O6-C7-C8-F9 -66°	4.75
3	C4-C5-O6-C7 180°; C5-O6-C7-C8 -180°; O6-C7-C8-F9 59°	5.59
4	C4-C5-O6-C7 173°; C5-O6-C7-C8 95°; O6-C7-C8-F9 -61°	10.54
5	C4-C5-O6-C7 1°; C5-O6-C7-C8 -180°; O6-C7-C8-F9 69°	11.38

**NC=C=CCCF**

conformer	shape	energy above the lowest (kJ/mol)
1	H8-N1-C2-C3 -18°; C3-C4-C5-C6 2°; C4-C5-C6-F7 180°	0.00
2	H8-N1-C2-C3 142°; C3-C4-C5-C6 -119°; C4-C5-C6-F7 -62°	0.82
3	H8-N1-C2-C3 16°; C3-C4-C5-C6 -113°; C4-C5-C6-F7 -176°	1.37
4	H8-N1-C2-C3 -143°; C3-C4-C5-C6 109°; C4-C5-C6-F7 175°	1.60
5	H8-N1-C2-C3 17°; C3-C4-C5-C6 -121°; C4-C5-C6-F7 65°	3.32